Reaction enthalpies from bond strengths (computed, isolated molecules, 298.15 K, bond dissociation enthalpies in kJ/mol, machine-learned potential, ±1.8 kJ/mol):

O=CC=C=CF + O → O=C(O)C=C=CF + [H][H]: ΔH 0.4 kJ/mol
  broken: C-H in O=CC=C=CF 385.1, O-H in O 496.4
  formed: C-O in O=C(O)C=C=CF 445.7, H-H in [H][H] 435.4